Hydrogenation of the C=O bond with [H][H] by substituent (calculated, isolated molecules, 298.15 K, machine-learned potential, ±3 kJ/mol)

substituent: molecule; product; reaction enthalpy (kJ/mol)
- fluoro: CCc1cccc(C(=O)CF)c1; CCc1cccc(C(O)CF)c1; -73.2
- methoxy: CCc1cccc(C(=O)COC)c1; CCc1cccc(C(O)COC)c1; -69.5
- trifluoromethyl: CCc1cccc(C(=O)CC(F)(F)F)c1; CCc1cccc(C(O)CC(F)(F)F)c1; -63.9
- acetoxy: CCc1cccc(C(=O)COC(C)=O)c1; CCc1cccc(C(O)COC(C)=O)c1; -62.3
- carbamoyl: CCc1cccc(C(=O)CC(N)=O)c1; CCc1cccc(C(O)CC(N)=O)c1; -59.9
- acetamido: CCc1cccc(C(=O)CNC(C)=O)c1; CCc1cccc(C(O)CNC(C)=O)c1; -57.2
- vinyl: C=CCC(=O)c1cccc(CC)c1; C=CCC(O)c1cccc(CC)c1; -57.0
- cyclopropyl: CCc1cccc(C(=O)CC2CC2)c1; CCc1cccc(C(O)CC2CC2)c1; -55.6
- benzyl: CCc1cccc(C(=O)CCc2ccccc2)c1; CCc1cccc(C(O)CCc2ccccc2)c1; -52.5
- hydroxy: CCc1cccc(C(=O)CO)c1; CCc1cccc(C(O)CO)c1; -51.8
- ethyl: CCCC(=O)c1cccc(CC)c1; CCCC(O)c1cccc(CC)c1; -51.5
- hydroxymethyl: CCc1cccc(C(=O)CCO)c1; CCc1cccc(C(O)CCO)c1; -49.2